Tautomeric equilibria, computed (isolated molecules, 298.15 K, ±1.4 to 3 kJ/mol):

{"tautomer_a": "CCN=C(O)C(C)N(C)C", "tautomer_b": "CCNC(=O)C(C)N(C)C", "delta_h_a_to_b_kj_per_mol": -54, "delta_g_a_to_b_kj_per_mol": -54}
{"tautomer_a": "CCNC(O)=C(C)N(C)C", "tautomer_b": "CCNC(=O)C(C)N(C)C", "delta_h_a_to_b_kj_per_mol": -102, "delta_g_a_to_b_kj_per_mol": -101}
{"tautomer_a": "C=C(O)c1ccncc1CC", "tautomer_b": "CCc1cnccc1C(C)=O", "delta_h_a_to_b_kj_per_mol": -46, "delta_g_a_to_b_kj_per_mol": -47}
{"tautomer_a": "OC(O)=CC(Cl)CCCc1ccccc1", "tautomer_b": "O=C(O)CC(Cl)CCCc1ccccc1", "delta_h_a_to_b_kj_per_mol": -103, "delta_g_a_to_b_kj_per_mol": -103}
{"tautomer_a": "CC(C)(C)C=C(O)OC(=O)CN", "tautomer_b": "CC(C)(C)CC(=O)OC(=O)CN", "delta_h_a_to_b_kj_per_mol": -82, "delta_g_a_to_b_kj_per_mol": -84}
{"tautomer_a": "CC(C)(C)C=C(O)OC(O)C=N", "tautomer_b": "CC(C)(C)CC(=O)OC(=O)CN", "delta_h_a_to_b_kj_per_mol": -154, "delta_g_a_to_b_kj_per_mol": -158}
{"tautomer_a": "CC(C)(C)C=C(O)OC(O)=CN", "tautomer_b": "CC(C)(C)CC(=O)OC(=O)CN", "delta_h_a_to_b_kj_per_mol": -175, "delta_g_a_to_b_kj_per_mol": -177}
{"tautomer_a": "CC(C)(C)CC(=O)OC(O)=CN", "tautomer_b": "CC(C)(C)CC(=O)OC(=O)CN", "delta_h_a_to_b_kj_per_mol": -58, "delta_g_a_to_b_kj_per_mol": -62}
{"tautomer_a": "NC=C(N)C(O)OCC1CC1", "tautomer_b": "NCC(N)C(=O)OCC1CC1", "delta_h_a_to_b_kj_per_mol": -89, "delta_g_a_to_b_kj_per_mol": -88}
{"tautomer_a": "N=C(CN)C(O)OCC1CC1", "tautomer_b": "NCC(N)C(=O)OCC1CC1", "delta_h_a_to_b_kj_per_mol": -80, "delta_g_a_to_b_kj_per_mol": -80}
{"tautomer_a": "NCC(N)=C(O)OCC1CC1", "tautomer_b": "NCC(N)C(=O)OCC1CC1", "delta_h_a_to_b_kj_per_mol": -103, "delta_g_a_to_b_kj_per_mol": -104}
{"tautomer_a": "N=CC(N)C(O)OCC1CC1", "tautomer_b": "NCC(N)C(=O)OCC1CC1", "delta_h_a_to_b_kj_per_mol": -88, "delta_g_a_to_b_kj_per_mol": -89}
{"tautomer_a": "N#Cc1ncn[nH]1", "tautomer_b": "N#Cc1nc[nH]n1", "delta_h_a_to_b_kj_per_mol": -5, "delta_g_a_to_b_kj_per_mol": -5}
{"tautomer_a": "N#Cc1nnc[nH]1", "tautomer_b": "N#Cc1nc[nH]n1", "delta_h_a_to_b_kj_per_mol": -28, "delta_g_a_to_b_kj_per_mol": -27}
{"tautomer_a": "CN(CCc1ccccc1)C(O)=CC1CC1", "tautomer_b": "CN(CCc1ccccc1)C(=O)CC1CC1", "delta_h_a_to_b_kj_per_mol": -97, "delta_g_a_to_b_kj_per_mol": -98}
{"tautomer_a": "O=C(OCS)C1=CC=CC(=S)C1", "tautomer_b": "O=C(OCS)c1cccc(S)c1", "delta_h_a_to_b_kj_per_mol": -103, "delta_g_a_to_b_kj_per_mol": -103}
{"tautomer_a": "CC(C)CN=C(O)C(Cl)CS(C)(=O)=O", "tautomer_b": "CC(C)CNC(=O)C(Cl)CS(C)(=O)=O", "delta_h_a_to_b_kj_per_mol": -67, "delta_g_a_to_b_kj_per_mol": -68}
{"tautomer_a": "CC(C)CNC(O)=C(Cl)CS(C)(=O)=O", "tautomer_b": "CC(C)CNC(=O)C(Cl)CS(C)(=O)=O", "delta_h_a_to_b_kj_per_mol": -77, "delta_g_a_to_b_kj_per_mol": -77}
{"tautomer_a": "OCC(N=C(O)c1ccccc1)C(F)(F)F", "tautomer_b": "O=C(NC(CO)C(F)(F)F)c1ccccc1", "delta_h_a_to_b_kj_per_mol": -47, "delta_g_a_to_b_kj_per_mol": -48}
{"tautomer_a": "O=C(C=C(O)O)C(O)c1ccc(C(F)(F)F)cc1", "tautomer_b": "O=C(O)CC(=O)C(O)c1ccc(C(F)(F)F)cc1", "delta_h_a_to_b_kj_per_mol": -21, "delta_g_a_to_b_kj_per_mol": -26}
{"tautomer_a": "O=C(O)CC(O)=C(O)c1ccc(C(F)(F)F)cc1", "tautomer_b": "O=C(O)CC(=O)C(O)c1ccc(C(F)(F)F)cc1", "delta_h_a_to_b_kj_per_mol": -25, "delta_g_a_to_b_kj_per_mol": -24}
{"tautomer_a": "O=C(O)CC(O)C(=O)c1ccc(C(F)(F)F)cc1", "tautomer_b": "O=C(O)CC(=O)C(O)c1ccc(C(F)(F)F)cc1", "delta_h_a_to_b_kj_per_mol": 9, "delta_g_a_to_b_kj_per_mol": 7}
{"tautomer_a": "O=C(c1ccc(C(F)(F)F)cc1)C(O)C=C(O)O", "tautomer_b": "O=C(O)CC(=O)C(O)c1ccc(C(F)(F)F)cc1", "delta_h_a_to_b_kj_per_mol": -78, "delta_g_a_to_b_kj_per_mol": -81}
{"tautomer_a": "C=C(O)C(O)=CC", "tautomer_b": "CCC(=O)C(C)=O", "delta_h_a_to_b_kj_per_mol": -80, "delta_g_a_to_b_kj_per_mol": -84}
{"tautomer_a": "C=CC(O)C(=C)O", "tautomer_b": "CCC(=O)C(C)=O", "delta_h_a_to_b_kj_per_mol": -109, "delta_g_a_to_b_kj_per_mol": -113}
{"tautomer_a": "C=C(O)C(=O)CC", "tautomer_b": "CCC(=O)C(C)=O", "delta_h_a_to_b_kj_per_mol": -19, "delta_g_a_to_b_kj_per_mol": -24}
{"tautomer_a": "C=CC(O)C(C)=O", "tautomer_b": "CCC(=O)C(C)=O", "delta_h_a_to_b_kj_per_mol": -53, "delta_g_a_to_b_kj_per_mol": -57}